Computed geometry (gas phase, Å, at the energy minimum):

33
C13H13N7
C 0.0832 -0.7445 -2.4958
H 1.0088 -4.0071 0.5959
H -0.7436 5.1059 2.4590
H 0.0621 -0.4661 -3.5414
H -0.4789 1.7999 0.4556
C -0.2135 0.2114 -1.5567
N -0.5198 3.0688 2.2227
N 1.1274 -4.3147 -2.6518
H -0.0077 -2.3010 -4.7271
C 0.5091 -2.3776 -0.7608
H 0.2578 -1.6854 1.2563
C -0.2213 0.6505 2.1472
C 0.4396 -2.0574 -2.1207
N 0.7424 -2.8834 -4.3954
N -0.4924 0.8379 0.7518
C 0.2044 -1.4092 0.2127
N -0.5622 4.2036 4.3027
H 0.7969 0.2803 2.3280
H -0.5866 1.7058 -3.0415
C 0.7573 -3.1117 -3.0295
H -1.5765 1.8741 -1.5887
H 0.8225 -3.7462 -4.9110
C -0.1580 -0.1286 -0.1681
C -0.3654 1.9365 2.9054
C 0.9226 -3.7003 -0.4393
H -0.8994 -0.0798 2.5954
N -0.3020 1.8467 4.2366
H -0.3539 2.9812 5.9531
N 1.2286 -4.6076 -1.3266
C -0.4036 3.0070 4.8728
C -0.6143 4.1651 2.9774
H 0.1214 2.3386 -1.5590
C -0.5850 1.6074 -1.9590

Structure: Cc1cc2c(N)nncc2cc1NCc1ncncn1

13
C7H4FN
F -1.9654 2.1968 -0.6112
C 0.0177 -0.1506 1.2615
N 2.3902 -2.6797 0.7309
C 0.4771 -0.3983 -1.1041
C -1.0914 1.2216 -0.3389
C -0.8883 0.8619 0.9823
H 0.1969 -0.4556 2.2815
C 1.6354 -1.8303 0.5069
H -1.4324 1.3676 1.7652
H -0.6234 0.9298 -2.4029
C 0.7009 -0.7815 0.2200
C -0.4279 0.6128 -1.3901
H 1.0107 -0.8946 -1.9010

Structure: N#Cc1ccc(F)cc1

40
C16H18F4N2
C -2.6238 -2.3682 -2.3199
H 2.1197 -0.1808 3.0896
C 4.5811 -0.4582 2.7310
F -4.8431 -0.7089 -2.6803
H 4.3184 -0.4780 3.7896
C 0.4168 -0.7287 0.2716
H -0.7939 -1.9158 -3.4032
C -1.7507 -0.4933 -0.7956
C -0.5614 -1.2201 -0.5349
H 4.0139 -0.4917 0.0689
H 5.0411 0.9246 0.3411
C -4.0443 1.0065 -1.2961
C -2.7603 -1.0302 -1.6469
C -1.1104 2.6268 1.3008
H -3.6185 -2.7423 -2.5538
C -3.8655 -0.2548 -1.8689
F -0.1381 3.0456 2.1338
H -1.7171 -3.2630 -4.0773
N 1.3793 0.9722 1.6542
H -4.9440 1.5621 -1.5153
H 4.4930 -1.4699 2.3354
F -2.2354 2.6456 2.0340
C -1.7991 -2.2852 -3.6044
C -3.0782 1.5161 -0.4684
C 4.0402 0.5178 0.4803
C 3.6828 0.4858 1.9538
H 1.3154 -1.2924 0.4591
N 2.3031 0.0163 2.1114
H -2.2687 -1.6025 -4.3110
H 1.2317 1.7550 2.2634
C -0.8607 1.2819 0.6800
F -1.2362 3.5978 0.3823
H 5.6200 -0.1445 2.6494
C -1.8951 0.7816 -0.1870
C 0.2952 0.5394 0.9056
H 3.7886 1.4993 2.3652
H -0.4170 -2.1875 -0.9925
H -2.1759 -3.0847 -1.6314
H 3.3365 1.1364 -0.0734
H -3.2395 2.4901 -0.0404

Structure: CCc1c(F)ccc2c(C(F)(F)F)c(NNC(C)C)ccc12

26
C8H16OSi
C 1.7053 -0.1167 -0.2783
H 3.2927 -0.6664 -1.6220
H 0.0499 1.1091 -2.0601
O 1.7051 -1.9810 -1.8615
C 0.1874 0.0314 -0.1903
H -0.2668 -0.8788 -0.5993
H 1.8546 -0.0657 -2.4356
H 0.4755 0.8066 1.8133
C -1.8268 1.2932 -1.0195
H 2.1705 0.8602 -0.1097
H -1.3480 -2.3162 1.4771
H -0.7300 -1.2839 3.5633
C -1.6154 0.8308 1.4157
H -3.3338 1.6711 0.5756
C -0.3074 1.2042 -1.0339
C -2.3432 1.2759 0.3881
H 0.9607 -2.1796 2.1198
H 0.1120 2.1294 -0.6263
C -0.2601 0.1925 1.2758
Si -0.3394 -1.4738 2.1508
H 2.0650 -0.7703 0.5226
H -2.1559 2.2071 -1.5174
H 2.0314 -2.5646 -1.1737
H -2.0275 0.8956 2.4173
H -2.2554 0.4639 -1.5900
C 2.1995 -0.6741 -1.6018

Structure: OCC[C@@H]1CCC=C[C@H]1[SiH3]